Computed reaction enthalpies from bond strengths (gas phase, 298.15 K, bond dissociation enthalpies in kJ/mol, ±2 kJ/mol):

CP(C)NC(=O)NN + hydrogen chloride, Cl → CP(CCl)NC(=O)NN + hydrogen, [H][H]; broken C-H in CP(C)NC(=O)NN 412, Cl-H in hydrogen chloride, Cl 431; formed C-Cl in CP(CCl)NC(=O)NN 333, H-H in hydrogen, [H][H] 435; ΔH 843 - 768 = 75 kJ/mol